Isomers (calculated, isolated molecules, 298.15 K, ±0.3 kcal/mol)

C15H28BrClN4OS2:

isomer: enthalpy above the lowest of these (kcal/mol)
- CC(=O)N1CCCCS[C@@H]1[C@@H](C)CN(C)[C@@]1(NN)[C@@H](Cl)C[C@@]1(S)Br: 2.6
- CC(=O)N1CCCCS[C@@H]1[C@H](C)CN(C)[C@@]1(NN)[C@H](Cl)C[C@]1(S)Br: 1.5
- CC(=O)N1CCCCS[C@@H]1[C@@H](C)CN(C)[C@@]1(NN)[C@H](Cl)C[C@@]1(S)Br: 1.2
- CC(=O)N1CCCCS[C@@H]1[C@H](C)CN(C)[C@]1(NN)[C@@H](Cl)C[C@@]1(S)Br: 0.0

C8H11NO:

- C#CCC/N=C\CC(C)=O: 4.2
- C#CCC/N=C/CC(C)=O: 0.0

C11H11NO4:

- O=C(/C=C\CO)Cc1ccc([N+](=O)[O-])cc1: 1.0
- O=C(/C=C/CO)Cc1ccc([N+](=O)[O-])cc1: 0.0